## Conformers, computed (gas phase, atoms numbered as in the SMILES, hydrogens last, from a machine-learned potential, ±0.4 kJ/mol)

### O=[N+]([O-])CSC[N+](=O)[O-]

| conformer | shape | relative energy (kJ/mol) |
| --- | --- | --- |
| 1 | O1-N2-C4-S5 -114°; N2-C4-S5-C6 -79°; C4-S5-C6-N7 -80°; S5-C6-N7-O8 67° | 0.00 |
| 2 | O1-N2-C4-S5 56°; N2-C4-S5-C6 -80°; C4-S5-C6-N7 -77°; S5-C6-N7-O8 -109° | 0.03 |
| 3 | O1-N2-C4-S5 -94°; N2-C4-S5-C6 -68°; C4-S5-C6-N7 88°; S5-C6-N7-O8 -173° | 11.41 |

### CCO[C@H]1CCC[C@H](/C(=C/[C@@H]2[C@H](OCC)[C@@H]2C(F)F)B(O)O)CC1

| conformer | shape | relative energy (kJ/mol) |
| --- | --- | --- |
| 1 | C1-C2-O3-C4 -178°; C2-O3-C4-C5 83°; C7-C8-C9-C10 -1°; C9-C10-C11-C12 173°; C11-C12-O13-C14 107° | 0.00 |
| 2 | C1-C2-O3-C4 167°; C2-O3-C4-C5 68°; C7-C8-C9-C10 -92°; C9-C10-C11-C12 -151°; C11-C12-O13-C14 85° | 1.84 |
| 3 | C1-C2-O3-C4 -178°; C2-O3-C4-C5 82°; C7-C8-C9-C10 -93°; C9-C10-C11-C12 178°; C11-C12-O13-C14 -170° | 6.51 |
| 4 | C1-C2-O3-C4 -174°; C2-O3-C4-C5 169°; C7-C8-C9-C10 -16°; C9-C10-C11-C12 -166°; C11-C12-O13-C14 84° | 19.68 |

### CCO[C@H]1CCC[C@H](/C(=C\[C@@H]2[C@H](OCC)[C@@H]2C(F)F)B(O)O)CC1

| conformer | shape | relative energy (kJ/mol) |
| --- | --- | --- |
| 1 | C1-C2-O3-C4 86°; C2-O3-C4-C5 82°; C7-C8-C9-C10 139°; C9-C10-C11-C12 -158°; C11-C12-O13-C14 84° | 0.00 |
| 2 | C1-C2-O3-C4 172°; C2-O3-C4-C5 66°; C7-C8-C9-C10 121°; C9-C10-C11-C12 -176°; C11-C12-O13-C14 88° | 17.08 |
| 3 | C1-C2-O3-C4 -180°; C2-O3-C4-C5 81°; C7-C8-C9-C10 112°; C9-C10-C11-C12 -159°; C11-C12-O13-C14 82° | 17.30 |
| 4 | C1-C2-O3-C4 179°; C2-O3-C4-C5 167°; C7-C8-C9-C10 -117°; C9-C10-C11-C12 -79°; C11-C12-O13-C14 -162° | 19.76 |
| 5 | C1-C2-O3-C4 84°; C2-O3-C4-C5 85°; C7-C8-C9-C10 115°; C9-C10-C11-C12 -161°; C11-C12-O13-C14 82° | 21.60 |